**Geometry, computed (isolated molecules, Å, at the energy minimum)**

37
C12H18N2O5
H 1.241 0.571 1.651
C 3.490 0.925 0.535
H -2.938 2.029 1.781
C 3.546 -0.589 0.752
H 2.689 -2.369 -0.127
H 4.573 -0.932 0.633
C -0.148 1.267 0.128
H -0.763 1.177 -1.965
C -3.085 0.466 -1.292
O -0.670 -2.278 0.473
H 0.057 2.303 -0.142
H 4.229 1.240 -0.199
O -1.061 0.484 2.208
C 1.170 -0.798 -0.081
C 2.628 -1.287 -0.244
H -2.405 2.485 0.214
H 2.950 -1.055 -1.260
C 0.461 -0.540 -1.412
C -0.647 0.484 -1.136
H 1.187 -0.086 -2.084
H 0.077 -1.446 -1.877
O 2.234 1.346 0.006
H -4.160 -1.340 -0.739
H -5.068 0.181 -0.590
O -3.115 1.641 -1.647
C -4.338 -0.364 -1.183
H 0.383 -2.578 2.449
O 0.989 -2.022 1.942
H -4.751 -0.493 -2.182
C 1.161 0.611 0.563
C -1.167 1.241 1.256
H 3.235 -0.844 1.763
H 3.683 1.456 1.472
N -2.176 2.139 1.134
N -1.934 -0.164 -0.980
H -1.940 -1.097 -0.598
C 0.379 -1.761 0.777
SMILES: CC(=O)N[C@@H]1C[C@@]2(C(=O)O)CCCO[C@H]2[C@@H]1C(N)=O

56
C20H33NOS
H 3.004 -4.475 4.847
H 2.866 2.698 0.945
C 1.632 0.563 0.148
C 2.134 -1.088 -1.605
C 0.907 1.706 0.920
C -3.974 -0.039 -0.037
H -0.465 -1.317 -1.879
H 2.999 -1.514 -1.094
H -4.115 -1.115 0.088
H -2.381 2.195 -0.113
C -5.223 0.590 -0.645
H -1.681 1.938 -1.704
H 1.660 3.679 0.071
C -3.798 2.354 -1.719
C 2.090 1.647 -0.829
C -2.726 0.222 -0.878
H -0.243 0.406 -1.786
O 1.817 -2.152 4.475
H 3.495 2.034 -2.438
N 2.620 -2.473 2.377
C -5.034 2.087 -0.868
H 4.007 -4.337 3.386
C 2.645 0.035 -2.520
H -5.436 0.110 -1.605
H -1.244 0.141 0.673
H -5.920 2.517 -1.336
H 0.062 -2.103 0.853
C -1.495 -0.416 -0.234
C -2.558 1.728 -1.089
H -3.811 0.375 0.965
H 1.706 -1.887 -2.217
C 3.212 1.238 -1.748
C 2.575 -2.729 3.718
H 3.322 -2.931 1.822
H 1.220 -1.020 2.545
C 1.875 -1.409 1.769
H 1.217 1.843 -1.464
H -4.913 2.581 0.101
C 1.974 2.668 0.322
H 4.100 0.949 -1.181
C 1.080 -0.713 -0.519
H -1.766 -1.422 0.094
C -0.291 -0.498 -1.175
H -2.878 -0.242 -1.861
H 1.834 0.391 -3.163
S 2.982 -0.058 1.222
H 3.403 -0.385 -3.183
H -3.651 3.427 -1.852
C 1.069 -1.842 0.534
H -6.086 0.408 -0.003
H 0.832 1.613 2.001
H -0.069 1.923 0.487
C 3.539 -3.786 4.199
H -3.949 1.929 -2.716
H 4.312 -3.300 4.790
H 1.515 -2.745 0.113
SMILES: CC(=O)N[C@@H]1C[C@]2(CCC3CCCCC3)CCC[C@@H]3CC[C@]32S1